Conformers (computed, isolated molecules, atoms numbered as in the SMILES, hydrogens last, ±0.1 kcal/mol)

NN[C@@]1(NC[C@@H]2CCc3occc32)CN[C@@H]2CCCC[C@@H]21

conformer: shape, ΔE (kcal/mol)
1: H22-N1-N2-C3 -74°; N1-N2-C3-N4 55°; N2-C3-N4-C5 71°; C3-N4-C5-C6 -169°; N4-C5-C6-C7 178°; N15 on C16 axial; C3 on C21 equatorial, 0.00
2: H22-N1-N2-C3 93°; N1-N2-C3-N4 66°; N2-C3-N4-C5 58°; C3-N4-C5-C6 179°; N4-C5-C6-C7 -62°; N15 on C16 axial; C3 on C21 equatorial, 0.59
3: H22-N1-N2-C3 148°; N1-N2-C3-N4 -62°; N2-C3-N4-C5 -52°; C3-N4-C5-C6 -177°; N4-C5-C6-C7 -72°; N15 on C16 axial; C3 on C21 equatorial, 1.33
4: H22-N1-N2-C3 -80°; N1-N2-C3-N4 54°; N2-C3-N4-C5 140°; C3-N4-C5-C6 177°; N4-C5-C6-C7 57°; N15 on C16 axial; C3 on C21 equatorial, 1.61
5: H22-N1-N2-C3 -71°; N1-N2-C3-N4 56°; N2-C3-N4-C5 62°; C3-N4-C5-C6 75°; N4-C5-C6-C7 170°; N15 on C16 axial; C3 on C21 equatorial, 2.10

NN[C@@]1(NC[C@H]2CCc3occc32)CN[C@@H]2CCCC[C@@H]21

1: H22-N1-N2-C3 148°; N1-N2-C3-N4 79°; N2-C3-N4-C5 -68°; C3-N4-C5-C6 -168°; N4-C5-C6-C7 -56°; N15 on C16 axial; C3 on C21 equatorial, 0.00
2: H22-N1-N2-C3 -148°; N1-N2-C3-N4 68°; N2-C3-N4-C5 71°; C3-N4-C5-C6 -70°; N4-C5-C6-C7 -179°; N15 on C16 axial; C3 on C21 equatorial, 1.47
3: H22-N1-N2-C3 87°; N1-N2-C3-N4 63°; N2-C3-N4-C5 48°; C3-N4-C5-C6 164°; N4-C5-C6-C7 -177°, 2.06
4: H22-N1-N2-C3 84°; N1-N2-C3-N4 -68°; N2-C3-N4-C5 -38°; C3-N4-C5-C6 -177°; N4-C5-C6-C7 -174°; N15 on C16 equatorial; C3 on C21 axial, 3.18
5: H22-N1-N2-C3 -93°; N1-N2-C3-N4 172°; N2-C3-N4-C5 74°; C3-N4-C5-C6 -167°; N4-C5-C6-C7 70°, 4.18

NN[C@@]1(NCCNCCO)CSCc2sc(N)nc21

1: H20-N1-N2-C3 33°; N1-N2-C3-N4 67°; N2-C3-N4-C5 176°; C3-N4-C5-C6 148°; N4-C5-C6-N7 -65°; hydrogen bond N1-H···N18 2.25 Å; hydrogen bond N7-H···N18 2.29 Å; hydrogen bond O10-H···N7 2.00 Å; hydrogen bond N17-H···O10 2.02 Å, 0.00
2: H20-N1-N2-C3 34°; N1-N2-C3-N4 178°; N2-C3-N4-C5 -72°; C3-N4-C5-C6 -90°; N4-C5-C6-N7 -54°; hydrogen bond O10-H···N7 2.28 Å, 2.74
3: H20-N1-N2-C3 88°; N1-N2-C3-N4 -55°; N2-C3-N4-C5 -75°; C3-N4-C5-C6 164°; N4-C5-C6-N7 -59°; hydrogen bond N1-H···O10 2.30 Å, 4.79
4: H20-N1-N2-C3 103°; N1-N2-C3-N4 -176°; N2-C3-N4-C5 -73°; C3-N4-C5-C6 -85°; N4-C5-C6-N7 -48°, 4.84
5: H20-N1-N2-C3 -86°; N1-N2-C3-N4 168°; N2-C3-N4-C5 74°; C3-N4-C5-C6 -83°; N4-C5-C6-N7 -173°; hydrogen bond O10-H···N7 2.24 Å, 7.19

NN[C@@]1(O)CC[C@@H]2CC[C@@](Cl)(CO)SC[C@@H]2S1

1: H18-N1-N2-C3 80°; N1-N2-C3-O4 -63°; N2-C3-O4-H21 173°; C9-C10-C12-O13 -54°; C10-C12-O13-H33 -64°; N2 on C3 axial; O4 on C3 equatorial; C8 on C7 axial; C15 on C16 equatorial, 0.00
2: H18-N1-N2-C3 -83°; N1-N2-C3-O4 69°; N2-C3-O4-H21 46°; C9-C10-C12-O13 -56°; C10-C12-O13-H33 -61°; N2 on C3 axial; O4 on C3 equatorial; C8 on C7 axial; C15 on C16 equatorial, 2.28
3: H18-N1-N2-C3 31°; N1-N2-C3-O4 -177°; N2-C3-O4-H21 -53°; C9-C10-C12-O13 58°; C10-C12-O13-H33 62°; N2 on C3 equatorial; O4 on C3 axial; C8 on C7 equatorial; C15 on C16 axial, 3.41
4: H18-N1-N2-C3 -112°; N1-N2-C3-O4 42°; N2-C3-O4-H21 -49°; C9-C10-C12-O13 -178°; C10-C12-O13-H33 59°; N2 on C3 axial; O4 on C3 equatorial; C8 on C7 axial; C15 on C16 equatorial, 3.64
5: H18-N1-N2-C3 35°; N1-N2-C3-O4 61°; N2-C3-O4-H21 -67°; C9-C10-C12-O13 -178°; C10-C12-O13-H33 -60°; N2 on C3 equatorial; O4 on C3 axial; C8 on C7 equatorial; C15 on C16 axial, 5.57

NN[C@@]1(O)CC[C@@H]2CC[C@](Cl)(CO)SC[C@@H]2S1

1: H18-N1-N2-C3 139°; N1-N2-C3-O4 43°; N2-C3-O4-H21 -57°; C9-C10-C12-O13 -60°; C10-C12-O13-H33 -68°; N2 on C3 equatorial; O4 on C3 axial; C8 on C7 equatorial; C15 on C16 axial, 0.00
2: H18-N1-N2-C3 138°; N1-N2-C3-O4 43°; N2-C3-O4-H21 -56°; C9-C10-C12-O13 176°; C10-C12-O13-H33 -53°; N2 on C3 equatorial; O4 on C3 axial; C8 on C7 equatorial; C15 on C16 axial, 0.42
3: H18-N1-N2-C3 -39°; N1-N2-C3-O4 -63°; N2-C3-O4-H21 -59°; C9-C10-C12-O13 54°; C10-C12-O13-H33 65°; N2 on C3 equatorial; O4 on C3 axial; C8 on C7 equatorial; C15 on C16 axial, 0.61
4: H18-N1-N2-C3 -81°; N1-N2-C3-O4 179°; N2-C3-O4-H21 50°; C9-C10-C12-O13 59°; C10-C12-O13-H33 62°, 1.35
5: H18-N1-N2-C3 -157°; N1-N2-C3-O4 54°; N2-C3-O4-H21 -37°; C9-C10-C12-O13 178°; C10-C12-O13-H33 53°, 1.85

NN[C@@]1(O)CC[C@@H]2CC[C@](Cl)(CO)SC[C@H]2S1

1: H18-N1-N2-C3 -151°; N1-N2-C3-O4 52°; N2-C3-O4-H21 -42°; C9-C10-C12-O13 -59°; C10-C12-O13-H33 -64°; N2 on C3 equatorial; O4 on C3 axial; C8 on C7 equatorial; C15 on C16 equatorial, 0.00
2: H18-N1-N2-C3 -151°; N1-N2-C3-O4 52°; N2-C3-O4-H21 -42°; C9-C10-C12-O13 59°; C10-C12-O13-H33 62°; N2 on C3 equatorial; O4 on C3 axial; C8 on C7 equatorial; C15 on C16 equatorial, 0.90
3: H18-N1-N2-C3 139°; N1-N2-C3-O4 43°; N2-C3-O4-H21 -58°; C9-C10-C12-O13 -178°; C10-C12-O13-H33 -59°; N2 on C3 equatorial; O4 on C3 axial; C8 on C7 equatorial; C15 on C16 equatorial, 1.33
4: H18-N1-N2-C3 78°; N1-N2-C3-O4 -66°; N2-C3-O4-H21 -56°; C9-C10-C12-O13 59°; C10-C12-O13-H33 60°; N2 on C3 equatorial; O4 on C3 axial; C8 on C7 equatorial; C15 on C16 equatorial, 1.61
5: H18-N1-N2-C3 -37°; N1-N2-C3-O4 48°; N2-C3-O4-H21 -87°; C9-C10-C12-O13 -177°; C10-C12-O13-H33 -59°; N2 on C3 equatorial; O4 on C3 axial; C8 on C7 equatorial; C15 on C16 equatorial, 1.97